# Calculated interaction energies of CSSCCCl and hydrogen bromide, Br, S···Br (isolated molecules, molecules kept rigid in the shapes that they have in contact, zero with the same shapes far apart, machine-learned potential, ±0.4 kJ/mol)

distance (Å),energy (kJ/mol)
3.36,-9.6
3.56,-18.1
3.76,-20.1
3.96,-19.0
4.16,-16.6
4.46,-12.4
4.76,-8.8
5.26,-4.7
5.76,-2.5
6.76,-0.8
7.76,-0.3
9.76,-0.1